## Calculated electron affinities of radicals (isolated molecules, 298.15 K, ±0.03 eV)

radical	anion	electron affinity (eV)
COc1cccc([C](Cl)C(=O)OCC(F)F)c1CCO	COc1cccc([C-](Cl)C(=O)OCC(F)F)c1CCO	2.691
COc1cccc(C(Cl)C(=O)OCC(F)F)c1CC[O]	COc1cccc(C(Cl)C(=O)OCC(F)F)c1CC[O-]	2.779